## Reaction enthalpies from bond strengths, calculated (gas phase, 298.15 K, bond dissociation enthalpies in kJ/mol, from a machine-learned potential, ±3 kJ/mol)

COC(=O)CCCCC(=O)N=[N+]=[N-] + hydrogen chloride, Cl -> COC(=O)C(Cl)CCCC(=O)N=[N+]=[N-] + hydrogen, [H][H]
Broken: C-H in COC(=O)CCCCC(=O)N=[N+]=[N-] 394.7, Cl-H in hydrogen chloride, Cl 431.1
Formed: C-Cl in COC(=O)C(Cl)CCCC(=O)N=[N+]=[N-] 313.8, H-H in hydrogen, [H][H] 435.4
ΔH = 825.8 - 749.2 = 76.6 kJ/mol

C=C(C)C1NC1c1ccc([N+](=O)[O-])cc1 + ammonia, N -> C=C(C)C1NC1c1ccc(N)cc1 + O=[NH+][O-]
Broken: C-N in C=C(C)C1NC1c1ccc([N+](=O)[O-])cc1 316.0, N-H in ammonia, N 448.6
Formed: C-N in C=C(C)C1NC1c1ccc(N)cc1 434.2, N-H in O=[NH+][O-] 294.5
ΔH = 764.6 - 728.7 = 35.9 kJ/mol